## Computed conformers (gas phase, atoms numbered as in the SMILES, hydrogens last, machine-learned potential, ±0.1 kcal/mol)

### CO[C@@]1(OP(C)C)C[C@@](O)(OC)[C@@H](F)CN[C@H]1O[C@@H](C)S(C)(=O)=O

| conformer | shape | ΔE (kcal/mol) |
| --- | --- | --- |
| 1 | C1-O2-C3-O4 -64°; O2-C3-O4-P5 -56°; C3-O4-P5-C6 -129°; C8-C9-O10-H36 45°; C8-C9-O11-C12 179° | 0.00 |
| 2 | C1-O2-C3-O4 -77°; O2-C3-O4-P5 -14°; C3-O4-P5-C6 -75°; C8-C9-O10-H36 46°; C8-C9-O11-C12 178° | 4.11 |
| 3 | C1-O2-C3-O4 -48°; O2-C3-O4-P5 -83°; C3-O4-P5-C6 169°; C8-C9-O10-H36 -164°; C8-C9-O11-C12 -76° | 5.83 |
| 4 | C1-O2-C3-O4 -61°; O2-C3-O4-P5 168°; C3-O4-P5-C6 39°; C8-C9-O10-H36 49°; C8-C9-O11-C12 179° | 6.52 |

### CO[C@@]1(OP(C)C)C[C@@](O)(OC)[C@H](F)CN[C@@H]1O[C@H](C)S(C)(=O)=O

| conformer | shape | ΔE (kcal/mol) |
| --- | --- | --- |
| 1 | C1-O2-C3-O4 64°; O2-C3-O4-P5 60°; C3-O4-P5-C6 148°; C8-C9-O10-H36 -70°; C8-C9-O11-C12 -52° | 0.00 |
| 2 | C1-O2-C3-O4 -56°; O2-C3-O4-P5 -74°; C3-O4-P5-C6 121°; C8-C9-O10-H36 -80°; C8-C9-O11-C12 -173° | 0.58 |
| 3 | C1-O2-C3-O4 58°; O2-C3-O4-P5 68°; C3-O4-P5-C6 117°; C8-C9-O10-H36 -70°; C8-C9-O11-C12 -52° | 3.13 |
| 4 | C1-O2-C3-O4 54°; O2-C3-O4-P5 50°; C3-O4-P5-C6 -150°; C8-C9-O10-H36 6°; C8-C9-O11-C12 -173°; hydrogen bond O10-H···O4 2.00 Å | 3.86 |
| 5 | C1-O2-C3-O4 41°; O2-C3-O4-P5 123°; C3-O4-P5-C6 -136°; C8-C9-O10-H36 70°; C8-C9-O11-C12 68° | 5.95 |

### CO[C@@]1(O)C[C@@](SC)(N(C)c2nncs2)N[C@@]1(O)Cl

| conformer | shape | ΔE (kcal/mol) |
| --- | --- | --- |
| 1 | C1-O2-C3-O4 56°; O2-C3-O4-H23 -99°; C5-C6-S7-C8 -61°; C5-C6-N9-C10 -54°; C6-N9-C11-N12 -13°; hydrogen bond O4-H···O18 2.03 Å; hydrogen bond N16-H···N12 1.89 Å | 0.00 |
| 2 | C1-O2-C3-O4 -60°; O2-C3-O4-H23 -83°; C5-C6-S7-C8 -175°; C5-C6-N9-C10 -55°; C6-N9-C11-N12 -4°; hydrogen bond O4-H···O18 2.17 Å; hydrogen bond N16-H···N12 1.90 Å | 0.02 |
| 3 | C1-O2-C3-O4 -63°; O2-C3-O4-H23 -71°; C5-C6-S7-C8 171°; C5-C6-N9-C10 -60°; C6-N9-C11-N12 150° | 1.52 |
| 4 | C1-O2-C3-O4 -60°; O2-C3-O4-H23 -83°; C5-C6-S7-C8 78°; C5-C6-N9-C10 -31°; C6-N9-C11-N12 -5°; hydrogen bond O4-H···O18 2.19 Å; hydrogen bond N16-H···N12 1.98 Å | 2.53 |
| 5 | C1-O2-C3-O4 -65°; O2-C3-O4-H23 -72°; C5-C6-S7-C8 90°; C5-C6-N9-C10 154°; C6-N9-C11-N12 -10°; hydrogen bond O4-H···O18 2.19 Å | 3.17 |

### CO[C@@]1(O)C[C@@](SC)(N(C)c2nncs2)N[C@]1(O)Cl

| conformer | shape | ΔE (kcal/mol) |
| --- | --- | --- |
| 1 | C1-O2-C3-O4 -62°; O2-C3-O4-H23 -69°; C5-C6-S7-C8 -54°; C5-C6-N9-C10 -59°; C6-N9-C11-N12 148°; hydrogen bond O18-H···O2 2.03 Å | 0.00 |
| 2 | C1-O2-C3-O4 -63°; O2-C3-O4-H23 -70°; C5-C6-S7-C8 -62°; C5-C6-N9-C10 160°; C6-N9-C11-N12 -43°; hydrogen bond O18-H···O2 1.91 Å | 0.98 |
| 3 | C1-O2-C3-O4 38°; O2-C3-O4-H23 -86°; C5-C6-S7-C8 171°; C5-C6-N9-C10 135°; C6-N9-C11-N12 7°; hydrogen bond O18-H···O2 2.02 Å | 2.17 |
| 4 | C1-O2-C3-O4 -62°; O2-C3-O4-H23 -75°; C5-C6-S7-C8 -166°; C5-C6-N9-C10 58°; C6-N9-C11-N12 60°; hydrogen bond O18-H···O2 2.04 Å | 2.60 |
| 5 | C1-O2-C3-O4 -62°; O2-C3-O4-H23 172°; C5-C6-S7-C8 -165°; C5-C6-N9-C10 81°; C6-N9-C11-N12 138° | 3.65 |

### CO[C@@]1(O)C[C@](SC)(N(C)c2nncs2)N[C@@]1(O)Cl

| conformer | shape | ΔE (kcal/mol) |
| --- | --- | --- |
| 1 | C1-O2-C3-O4 51°; O2-C3-O4-H23 141°; C5-C6-S7-C8 -70°; C5-C6-N9-C10 168°; C6-N9-C11-N12 4°; hydrogen bond O4-H···N12 1.74 Å; hydrogen bond O18-H···O4 1.97 Å | 0.00 |
| 2 | C1-O2-C3-O4 53°; O2-C3-O4-H23 116°; C5-C6-S7-C8 -68°; C5-C6-N9-C10 175°; C6-N9-C11-N12 -15°; hydrogen bond O4-H···N12 1.77 Å; hydrogen bond O18-H···O4 2.04 Å | 0.66 |
| 3 | C1-O2-C3-O4 -61°; O2-C3-O4-H23 -83°; C5-C6-S7-C8 61°; C5-C6-N9-C10 39°; C6-N9-C11-N12 -7°; hydrogen bond O4-H···O18 2.08 Å; hydrogen bond N16-H···N12 1.99 Å | 1.28 |
| 4 | C1-O2-C3-O4 -62°; O2-C3-O4-H23 -80°; C5-C6-S7-C8 177°; C5-C6-N9-C10 45°; C6-N9-C11-N12 -20°; hydrogen bond O4-H···O18 2.11 Å; hydrogen bond N16-H···N12 1.94 Å | 1.63 |
| 5 | C1-O2-C3-O4 57°; O2-C3-O4-H23 73°; C5-C6-S7-C8 -174°; C5-C6-N9-C10 62°; C6-N9-C11-N12 128° | 2.05 |

### CO[C@@]1(O)C[C@](SC)(N(C)c2nncs2)N[C@]1(O)Cl

| conformer | shape | ΔE (kcal/mol) |
| --- | --- | --- |
| 1 | C1-O2-C3-O4 -62°; O2-C3-O4-H23 -74°; C5-C6-S7-C8 49°; C5-C6-N9-C10 51°; C6-N9-C11-N12 159° | 0.00 |
| 2 | C1-O2-C3-O4 -64°; O2-C3-O4-H23 -71°; C5-C6-S7-C8 -165°; C5-C6-N9-C10 -123°; C6-N9-C11-N12 -5°; hydrogen bond O18-H···O2 2.08 Å | 0.14 |
| 3 | C1-O2-C3-O4 35°; O2-C3-O4-H23 -94°; C5-C6-S7-C8 -173°; C5-C6-N9-C10 66°; C6-N9-C11-N12 -151°; hydrogen bond O18-H···O2 2.04 Å | 0.57 |
| 4 | C1-O2-C3-O4 -64°; O2-C3-O4-H23 -73°; C5-C6-S7-C8 -86°; C5-C6-N9-C10 -157°; C6-N9-C11-N12 -2°; hydrogen bond O18-H···O2 2.08 Å | 0.84 |
| 5 | C1-O2-C3-O4 31°; O2-C3-O4-H23 -93°; C5-C6-S7-C8 50°; C5-C6-N9-C10 52°; C6-N9-C11-N12 174°; hydrogen bond O18-H···O2 2.05 Å | 2.03 |